**Conformers (computed, isolated molecules, atoms numbered as in the SMILES, hydrogens last, machine-learned potential, ±0.1 kcal/mol)**

Nc1cnc2ncncc2c1C(=O)[C@H]1CC[C@@H]2CNS[C@H]2NC1:

conformer: shape, energy above the lowest (kcal/mol)
- 1: H24-N1-C2-C3 -17°; C10-C11-C12-O13 128°; C11-C12-C14-C15 -180°; hydrogen bond N1-H···O13 2.23 Å, 0.00
- 2: H24-N1-C2-C3 15°; C10-C11-C12-O13 -70°; C11-C12-C14-C15 177°, 0.57
- 3: H24-N1-C2-C3 -158°; C10-C11-C12-O13 143°; C11-C12-C14-C15 166°; hydrogen bond N1-H···O13 2.05 Å, 0.66
- 4: H24-N1-C2-C3 16°; C10-C11-C12-O13 -54°; C11-C12-C14-C15 -161°, 1.97
- 5: H24-N1-C2-C3 146°; C10-C11-C12-O13 -59°; C11-C12-C14-C15 164°, 3.12

Nc1cnc2ncncc2c1C(=O)[C@H]1CC[C@@H]2CNS[C@@H]2NC1:

- 1: H24-N1-C2-C3 -9°; C10-C11-C12-O13 -156°; C11-C12-C14-C15 109°; hydrogen bond N1-H···O13 1.93 Å, 0.00
- 2: H24-N1-C2-C3 15°; C10-C11-C12-O13 -146°; C11-C12-C14-C15 57°; hydrogen bond N1-H···O13 2.02 Å, 1.08
- 3: H24-N1-C2-C3 -18°; C10-C11-C12-O13 59°; C11-C12-C14-C15 84°, 2.80
- 4: H24-N1-C2-C3 17°; C10-C11-C12-O13 -60°; C11-C12-C14-C15 155°, 2.94

CC(C)[C@H](CN)COc1ccccc1:

- 1: C1-C2-C4-C5 -63°; C2-C4-C5-N6 -174°; C4-C5-N6-H25 -162°; C2-C4-C7-O8 62°; C4-C7-O8-C9 -178°, 0.00
- 2: C1-C2-C4-C5 50°; C2-C4-C5-N6 166°; C4-C5-N6-H25 -67°; C2-C4-C7-O8 -63°; C4-C7-O8-C9 178°, 0.31
- 3: C1-C2-C4-C5 -58°; C2-C4-C5-N6 -51°; C4-C5-N6-H25 -48°; C2-C4-C7-O8 59°; C4-C7-O8-C9 -179°, 0.45
- 4: C1-C2-C4-C5 179°; C2-C4-C5-N6 164°; C4-C5-N6-H25 167°; C2-C4-C7-O8 64°; C4-C7-O8-C9 178°, 0.78
- 5: C1-C2-C4-C5 -49°; C2-C4-C5-N6 -64°; C4-C5-N6-H25 166°; C2-C4-C7-O8 169°; C4-C7-O8-C9 76°, 1.03

C(#Cc1nccnn1)/C=C\c1ncccn1:

- 1: C9-C10-C11-N12 -180°, 0.00
- 2: C9-C10-C11-N12 -1°, 0.67

COC(=O)c1cccc(/C=C/CC(=O)O)c1:

- 1: C1-O2-C3-O4 0°; O2-C3-C5-C6 1°; C8-C9-C10-C11 -18°; C10-C11-C12-C13 -131°; C11-C12-C13-O14 -15°, 0.00
- 2: C1-O2-C3-O4 0°; O2-C3-C5-C6 -179°; C8-C9-C10-C11 -12°; C10-C11-C12-C13 -130°; C11-C12-C13-O14 -15°, 0.10
- 3: C1-O2-C3-O4 0°; O2-C3-C5-C6 2°; C8-C9-C10-C11 -168°; C10-C11-C12-C13 -130°; C11-C12-C13-O14 -9°, 0.26
- 4: C1-O2-C3-O4 0°; O2-C3-C5-C6 0°; C8-C9-C10-C11 6°; C10-C11-C12-C13 -116°; C11-C12-C13-O14 123°, 0.50
- 5: C1-O2-C3-O4 0°; O2-C3-C5-C6 -179°; C8-C9-C10-C11 13°; C10-C11-C12-C13 116°; C11-C12-C13-O14 -126°, 0.53

CP(C)C/C(=N\O)[C@H]1CO1:

- 1: C1-P2-C4-C5 49°; P2-C4-C5-N6 88°; C5-N6-O7-H19 179°; C4-C5-C8-C9 -51°, 0.00
- 2: C1-P2-C4-C5 -49°; P2-C4-C5-N6 -88°; C5-N6-O7-H19 -177°; C4-C5-C8-C9 -14°, 1.10
- 3: C1-P2-C4-C5 32°; P2-C4-C5-N6 -95°; C5-N6-O7-H19 -177°; C4-C5-C8-C9 -167°, 1.29
- 4: C1-P2-C4-C5 -178°; P2-C4-C5-N6 102°; C5-N6-O7-H19 177°; C4-C5-C8-C9 -145°, 1.31
- 5: C1-P2-C4-C5 -85°; P2-C4-C5-N6 -85°; C5-N6-O7-H19 -180°; C4-C5-C8-C9 -153°, 2.15